Calculated forces (eV/Å, ±0.009) and positions (Å), distorted molecules. Atoms in the order of the SMILES, hydrogens last

**O=CC[C@@H](CCl)c1ccc([N+](=O)[O-])cc1**

Energy above the relaxed shape: 1.617 eV

atom,Fx (eV/Å),Fy (eV/Å),Fz (eV/Å),x (Å),y (Å),z (Å)
O1,-0.089,-0.880,0.516,-1.138,0.384,-4.052
C2,-0.808,2.816,-4.294,-0.551,1.218,-3.410
C3,-2.317,0.639,3.013,-0.058,1.175,-2.076
C4,2.676,-1.905,-0.550,-0.356,-0.136,-1.392
C5,-0.672,2.463,0.958,0.624,-1.263,-2.052
Cl6,-0.453,-0.140,0.098,2.364,-0.839,-1.920
C7,0.532,1.140,-0.132,-0.172,-0.175,0.106
C8,1.807,2.264,-0.539,-1.019,-0.993,0.871
C9,2.661,1.140,1.330,-0.972,-0.953,2.228
C10,0.810,0.675,-1.913,0.042,-0.197,2.866
N11,-1.525,1.196,-4.275,0.199,-0.257,4.361
O12,2.756,1.425,1.562,1.002,0.454,4.845
O13,-1.950,-2.228,2.218,-0.677,-0.831,4.903
C14,-4.877,-4.706,-0.550,0.911,0.667,2.086
C15,-2.233,-1.727,-0.488,0.823,0.665,0.724
H16,0.152,-1.456,1.418,-0.417,2.247,-4.004
H17,1.075,-0.551,-0.904,-0.699,1.941,-1.498
H18,1.244,0.225,0.327,0.936,1.526,-2.082
H19,-0.355,-0.132,-0.035,-1.350,-0.451,-1.669
H20,0.034,-1.530,0.910,0.443,-2.172,-1.579
H21,-0.214,-0.007,-1.308,0.405,-1.352,-3.075
H22,-1.589,-1.304,-1.023,-1.741,-1.535,0.383
H23,-1.290,-1.084,1.129,-1.572,-1.550,2.815
H24,4.266,3.278,3.031,1.607,1.181,2.499
H25,0.359,0.393,-0.502,1.476,1.273,0.154

**N#Cc1ccc(-c2cccc(/C=C/S)c2)cc1**

Energy above the relaxed shape: 2.983 eV

atom,Fx (eV/Å),Fy (eV/Å),Fz (eV/Å),x (Å),y (Å),z (Å)
N1,-1.087,0.462,-1.024,4.838,-0.278,4.686
C2,3.973,-0.958,3.847,3.991,-0.045,3.901
C3,-5.684,0.360,-5.700,3.026,0.119,3.004
C4,11.327,-1.367,9.813,1.723,0.833,3.265
C5,-9.277,1.527,-8.599,0.810,0.965,2.477
C6,4.908,-1.195,4.177,0.831,0.443,1.112
C7,-5.056,1.776,-4.021,-0.166,0.597,0.203
C8,2.123,-1.528,2.077,-0.937,1.816,0.059
C9,-0.379,3.290,1.025,-1.971,1.917,-0.824
C10,-0.238,-2.369,-3.564,-2.313,0.914,-1.631
C11,-1.225,0.670,1.962,-1.518,-0.262,-1.745
C12,5.598,0.214,7.719,-1.911,-1.422,-2.605
C13,-4.614,2.024,-6.575,-2.572,-1.377,-3.638
S14,-0.781,-0.380,-1.267,-2.987,-2.618,-4.727
C15,0.439,-0.339,-1.074,-0.556,-0.396,-0.713
C16,-1.953,0.309,-3.244,2.026,-0.284,0.826
C17,-0.281,1.840,4.315,3.083,-0.463,1.654
H18,-0.487,-0.623,-1.906,1.742,1.267,4.338
H19,0.441,-0.342,0.122,-0.100,1.533,2.724
H20,-0.292,0.510,-0.346,-0.653,2.572,0.778
H21,0.273,-0.969,0.176,-2.494,2.898,-0.899
H22,0.180,-0.046,0.647,-3.093,1.059,-2.396
H23,-0.315,-0.083,-0.458,-1.438,-2.326,-2.208
H24,0.509,-0.767,0.488,-3.007,-0.421,-4.027
H25,0.423,-0.651,0.483,-2.426,-3.625,-4.112
H26,0.317,-0.759,0.119,-0.009,-1.309,-0.696
H27,-0.182,0.227,1.381,2.142,-0.629,-0.245
H28,1.339,-0.831,-0.575,3.935,-0.985,1.373